# Isomers of C18H20N6 (calculated, gas phase, 298.15 K, ±0.04 eV)

| isomer | relative enthalpy (eV) |
| --- | --- |
| CN(c1ccncn1)c1nncc(N)c1CCCc1ccccc1 | 0.000 |
| c1cnc(Cc2c(NCN3CCCC3)ccc3ccnnc23)cn1 | 0.643 |